Enthalpies of homolysis, computed (isolated molecules, 298.15 K, some bonds left out, ±1.9 kJ/mol)

NC(=O)n1cccc1:

| bond | radicals formed | enthalpy of homolysis (kJ/mol) |
| --- | --- | --- |
| C-N | [NH2] (amino radical) + O=[C]n1cccc1 | 417.5 |
| C-N | N[C]=O + C1=C[N]C=C1 | 348.3 |
| N-H | [NH]C(=O)n1cccc1 + [H] (hydrogen atom) | 459.9 |
| C-H | NC(=O)n1[c]ccc1 + [H] (hydrogen atom) | 495.9 |
| C-H | NC(=O)n1c[c]cc1 + [H] (hydrogen atom) | 498.7 |

O=C(O)n1cccc1:

| bond | radicals formed | enthalpy of homolysis (kJ/mol) |
| --- | --- | --- |
| C-O | O=[C]n1cccc1 + [OH] (hydroxyl radical) | 462.6 |
| C-N | O=[C]O + C1=C[N]C=C1 | 371.5 |
| O-H | [O]C(=O)n1cccc1 + [H] (hydrogen atom) | 464.2 |
| C-H | O=C(O)n1[c]ccc1 + [H] (hydrogen atom) | 506.8 |
| C-H | O=C(O)n1c[c]cc1 + [H] (hydrogen atom) | 499.6 |

O=[N+]([O-])n1cccc1:

| bond | radicals formed | enthalpy of homolysis (kJ/mol) |
| --- | --- | --- |
| C-H | O=[N+]([O-])n1[c]ccc1 + [H] (hydrogen atom) | 512.0 |
| C-H | O=[N+]([O-])n1c[c]cc1 + [H] (hydrogen atom) | 500.4 |
| N-N | O=[N+][O-] + C1=C[N]C=C1 | 146.7 |

BrC1CCNCC1:

| bond | radicals formed | enthalpy of homolysis (kJ/mol) |
| --- | --- | --- |
| C-Br | [Br] (bromine atom) + [CH]1CCNCC1 | 300.5 |
| C-H | Br[C]1CCNCC1 + [H] (hydrogen atom) | 408.5 |
| C-H | BrC1[CH]CNCC1 + [H] (hydrogen atom) | 406.8 |
| C-H | BrC1C[CH]NCC1 + [H] (hydrogen atom) | 383.2 |
| N-H | BrC1CC[N]CC1 + [H] (hydrogen atom) | 398.9 |

BrN1CCCCC1:

| bond | radicals formed | enthalpy of homolysis (kJ/mol) |
| --- | --- | --- |
| Br-N | [Br] (bromine atom) + C1CC[N]CC1 | 205.2 |
| C-H | BrN1C[CH]CCC1 + [H] (hydrogen atom) | 419.4 |
| C-H | BrN1CC[CH]CC1 + [H] (hydrogen atom) | 416.1 |

C#CC1CCN(F)CC1:

| bond | radicals formed | enthalpy of homolysis (kJ/mol) |
| --- | --- | --- |
| C-C | [C]#C + FN1CC[CH]CC1 | 515.0 |
| F-N | C#CC1CC[N]CC1 + [F] (fluorine atom) | 297.4 |
| C-H | [C]#CC1CCN(F)CC1 + [H] (hydrogen atom) | 553.6 |
| C-H | C#C[C]1CCN(F)CC1 + [H] (hydrogen atom) | 362.4 |
| C-H | C#CC1[CH]CN(F)CC1 + [H] (hydrogen atom) | 419.7 |